## Geometry and vibrations (calculated, gas phase, Å, at the energy minimum)

### COc1ccc(-c2nccc(C=O)n2)cc1, C12H10N2O2

26
COc1ccc(-c2nccc(C=O)n2)cc1 C12H10N2O2
C 1.820 -1.526 -4.434
O 0.578 -1.663 -3.769
C 0.469 -1.094 -2.543
C 1.491 -0.391 -1.908
C 1.267 0.154 -0.649
C 0.039 0.009 -0.010
C -0.185 0.593 1.324
N 0.832 1.266 1.885
C 0.623 1.790 3.090
C -0.584 1.663 3.762
C -1.568 0.950 3.095
C -2.917 0.733 3.698
O -3.227 1.150 4.787
N -1.388 0.415 1.889
C -0.979 -0.701 -0.660
C -0.768 -1.246 -1.911
H 2.625 -1.990 -3.862
H 2.058 -0.475 -4.610
H 1.708 -2.037 -5.383
H 2.454 -0.260 -2.376
H 2.054 0.701 -0.151
H 1.453 2.329 3.527
H -0.765 2.083 4.739
H -3.609 0.158 3.063
H -1.934 -0.817 -0.171
H -1.546 -1.794 -2.422

Harmonic vibrations (cm^-1): 32, 55, 88, 92, 117, 170, 199, 216, 252, 260, 300, 337, 387, 424, 435, 487, 515, 516, 599, 616, 644, 669, 736, 756, 812, 818, 832, 854, 868, 891, 978, 995, 1004, 1010, 1020, 1029, 1077, 1093, 1117, 1129, 1183, 1192, 1211, 1214, 1278, 1293, 1325, 1336, 1350, 1373, 1430, 1447, 1477, 1481, 1507, 1517, 1560, 1606, 1614, 1632, 1660, 1768, 2986, 3026, 3096, 3162, 3178, 3202, 3210, 3219, 3226, 3229
Zero-point energy: 5.419 eV
Entropy at 298.15 K (vibrations below 60 cm^-1 counted as 60): 484.1 J/(mol K)
Rotational constants (GHz): 1.767, 0.225, 0.200

### COc1ccc(-c2nccc(OC(C)=O)n2)cc1, C13H12N2O3

30
COc1ccc(-c2nccc(OC(C)=O)n2)cc1 C13H12N2O3
C -2.982 1.303 4.975
O -2.250 0.213 4.446
C -1.703 0.380 3.215
C -0.988 -0.711 2.715
C -0.388 -0.637 1.473
C -0.489 0.527 0.701
C 0.155 0.613 -0.622
N 0.008 1.746 -1.315
C 0.610 1.794 -2.504
C 1.354 0.749 -3.024
C 1.429 -0.373 -2.210
O 2.195 -1.473 -2.528
C 2.162 -1.983 -3.798
C 3.123 -3.124 -3.902
O 1.454 -1.567 -4.669
N 0.851 -0.460 -1.035
C -1.207 1.606 1.207
C -1.815 1.543 2.457
H -3.332 0.981 5.950
H -3.837 1.547 4.343
H -2.349 2.184 5.087
H -0.916 -1.603 3.320
H 0.166 -1.478 1.084
H 0.491 2.712 -3.064
H 1.827 0.802 -3.989
H 4.133 -2.765 -3.712
H 2.890 -3.868 -3.143
H 3.059 -3.559 -4.893
H -1.288 2.504 0.612
H -2.363 2.397 2.821

Harmonic vibrations (cm^-1): 24, 33, 57, 59, 87, 100, 106, 149, 178, 215, 248, 261, 296, 332, 339, 366, 424, 457, 485, 509, 526, 559, 589, 602, 644, 653, 702, 739, 758, 807, 813, 830, 833, 863, 875, 970, 978, 996, 1003, 1007, 1028, 1034, 1072, 1080, 1111, 1128, 1133, 1183, 1192, 1213, 1227, 1249, 1278, 1291, 1324, 1336, 1350, 1410, 1431, 1448, 1479, 1481, 1483, 1486, 1507, 1518, 1559, 1598, 1630, 1632, 1660, 1829, 3024, 3068, 3094, 3144, 3160, 3181, 3186, 3201, 3210, 3219, 3226, 3255
Zero-point energy: 6.312 eV
Entropy at 298.15 K (vibrations below 60 cm^-1 counted as 60): 539.3 J/(mol K)
Rotational constants (GHz): 1.260, 0.166, 0.149

### COc1ccc(-c2nccc(SC)n2)cc1, C12H12N2OS

28
COc1ccc(-c2nccc(SC)n2)cc1 C12H12N2OS
C -3.390 -2.264 -3.240
O -2.420 -1.235 -3.273
C -1.743 -0.989 -2.123
C -0.783 0.024 -2.189
C -0.041 0.349 -1.071
C -0.237 -0.327 0.140
C 0.554 0.019 1.337
N 0.337 -0.688 2.447
C 1.070 -0.351 3.514
C 2.003 0.664 3.498
C 2.148 1.343 2.283
S 3.308 2.649 2.193
C 3.102 3.166 0.485
N 1.435 1.028 1.211
C -1.197 -1.334 0.194
C -1.950 -1.671 -0.926
H -4.181 -2.039 -2.523
H -2.937 -3.225 -2.990
H -3.809 -2.311 -4.239
H -0.638 0.538 -3.128
H 0.703 1.129 -1.121
H 0.892 -0.924 4.415
H 2.586 0.923 4.368
H 3.798 3.989 0.341
H 3.342 2.350 -0.189
H 2.084 3.500 0.311
H -1.350 -1.858 1.125
H -2.685 -2.457 -0.851

Harmonic vibrations (cm^-1): 29, 53, 78, 81, 105, 155, 170, 173, 190, 245, 256, 299, 334, 349, 396, 424, 442, 485, 514, 520, 601, 644, 649, 698, 738, 747, 793, 806, 828, 832, 848, 862, 977, 984, 989, 993, 1000, 1002, 1029, 1079, 1104, 1118, 1126, 1183, 1190, 1196, 1213, 1230, 1290, 1315, 1333, 1345, 1357, 1412, 1444, 1465, 1466, 1481, 1482, 1507, 1518, 1558, 1583, 1601, 1632, 1659, 3024, 3061, 3093, 3159, 3160, 3163, 3176, 3200, 3210, 3214, 3218, 3225
Zero-point energy: 5.958 eV
Entropy at 298.15 K (vibrations below 60 cm^-1 counted as 60): 508.7 J/(mol K)
Rotational constants (GHz): 1.186, 0.218, 0.184

### COc1ccc(-c2nccc([Si](C)(C)C)n2)cc1, C14H18N2OSi

36
COc1ccc(-c2nccc([Si](C)(C)C)n2)cc1 C14H18N2OSi
C 4.626 4.285 1.634
O 4.379 3.235 0.718
C 3.176 2.611 0.808
C 2.185 2.941 1.728
C 0.989 2.228 1.733
C 0.764 1.194 0.830
C -0.507 0.442 0.846
N -1.398 0.762 1.798
C -2.533 0.070 1.803
C -2.803 -0.932 0.880
C -1.830 -1.198 -0.079
Si -1.972 -2.488 -1.452
C -3.591 -3.397 -1.259
C -0.528 -3.653 -1.290
C -1.907 -1.579 -3.077
N -0.677 -0.502 -0.087
C 1.770 0.877 -0.092
C 2.962 1.574 -0.104
H 4.585 3.927 2.664
H 5.626 4.643 1.415
H 3.911 5.099 1.504
H 2.327 3.739 2.440
H 0.217 2.476 2.446
H -3.248 0.330 2.573
H -3.735 -1.479 0.909
H -3.652 -3.906 -0.296
H -4.442 -2.719 -1.339
H -3.699 -4.153 -2.039
H -0.567 -4.206 -0.351
H 0.408 -3.094 -1.312
H -0.514 -4.375 -2.107
H -1.912 -2.274 -3.918
H -2.759 -0.908 -3.188
H -0.997 -0.981 -3.134
H 1.599 0.075 -0.795
H 3.745 1.336 -0.808

Harmonic vibrations (cm^-1): 22, 26, 57, 60, 84, 105, 130, 148, 165, 169, 171, 173, 187, 196, 229, 240, 258, 295, 307, 330, 374, 424, 436, 457, 504, 516, 601, 619, 631, 644, 680, 695, 705, 710, 736, 766, 775, 784, 817, 831, 835, 849, 865, 869, 870, 881, 977, 995, 1002, 1005, 1029, 1078, 1099, 1121, 1126, 1183, 1190, 1191, 1206, 1213, 1286, 1287, 1288, 1294, 1316, 1333, 1346, 1399, 1442, 1456, 1461, 1461, 1466, 1468, 1470, 1479, 1480, 1507, 1518, 1557, 1578, 1600, 1632, 1659, 3023, 3026, 3029, 3030, 3092, 3109, 3110, 3113, 3114, 3120, 3121, 3159, 3162, 3200, 3201, 3209, 3217, 3224
Zero-point energy: 7.915 eV
Entropy at 298.15 K (vibrations below 60 cm^-1 counted as 60): 594.6 J/(mol K)
Rotational constants (GHz): 0.900, 0.164, 0.145

### COc1ccnc(C#N)n1, C6H5N3O

15
COc1ccnc(C#N)n1 C6H5N3O
C -1.419 0.738 -2.012
O -1.267 -0.481 -1.273
C -0.403 -0.458 -0.264
C -0.227 -1.639 0.472
C 0.675 -1.583 1.506
N 1.364 -0.468 1.818
C 1.105 0.574 1.048
C 1.825 1.795 1.352
N 2.393 2.774 1.588
N 0.257 0.653 0.014
H -2.146 0.510 -2.782
H -0.471 1.037 -2.450
H -1.779 1.532 -1.363
H -0.777 -2.533 0.224
H 0.872 -2.449 2.122

Harmonic vibrations (cm^-1): 110, 133, 139, 178, 240, 261, 366, 452, 485, 506, 561, 621, 706, 742, 798, 860, 966, 999, 1010, 1064, 1105, 1184, 1217, 1251, 1299, 1376, 1403, 1456, 1498, 1507, 1519, 1603, 1632, 2296, 3068, 3152, 3186, 3199, 3235
Zero-point energy: 2.937 eV
Entropy at 298.15 K (vibrations below 60 cm^-1 counted as 60): 379.6 J/(mol K)
Rotational constants (GHz): 2.250, 1.103, 0.744

### COc1ccnc(C(=O)O)n1, C6H6N2O3

17
COc1ccnc(C(=O)O)n1 C6H6N2O3
C -0.734 2.138 -1.802
O 0.453 1.972 -1.012
C 0.517 0.874 -0.269
C 1.670 0.684 0.511
C 1.709 -0.458 1.270
N 0.702 -1.352 1.274
C -0.331 -1.061 0.498
C -1.460 -2.074 0.509
O -2.461 -1.956 -0.134
O -1.220 -3.114 1.314
N -0.482 0.009 -0.282
H -0.829 1.326 -2.517
H -0.600 3.087 -2.307
H -1.614 2.156 -1.166
H 2.470 1.407 0.503
H 2.557 -0.683 1.900
H -0.345 -2.957 1.710

Harmonic vibrations (cm^-1): 67, 120, 149, 155, 177, 244, 276, 387, 433, 470, 512, 594, 634, 682, 731, 758, 765, 834, 863, 948, 1007, 1008, 1057, 1110, 1182, 1184, 1219, 1268, 1296, 1376, 1383, 1458, 1464, 1496, 1505, 1527, 1606, 1641, 1856, 3070, 3156, 3186, 3200, 3236, 3634
Zero-point energy: 3.405 eV
Entropy at 298.15 K (vibrations below 60 cm^-1 counted as 60): 400.7 J/(mol K)
Rotational constants (GHz): 1.956, 0.858, 0.599